Relaxed molecules: calculated positions (Å); atoms in the order of the SMILES, hydrogens last

## CC(=O)CCN(C=O)CBr

20
CC(=O)CCN(C=O)CBr
C -2.21 1.15 -1.46
C -1.61 0.45 -0.27
O -1.82 0.81 0.87
C -0.74 -0.75 -0.57
C 0.08 -1.23 0.62
N 1.32 -0.49 0.82
C 2.50 -1.04 0.41
O 2.62 -2.14 -0.09
C 1.31 0.84 1.26
Br 1.26 2.18 -0.23
H -2.92 1.90 -1.13
H -2.70 0.43 -2.11
H -1.42 1.62 -2.03
H -1.42 -1.55 -0.88
H -0.10 -0.54 -1.43
H 0.38 -2.27 0.47
H -0.52 -1.15 1.52
H 3.36 -0.37 0.59
H 2.22 1.10 1.79
H 0.42 1.06 1.84

Double bonds: C2=O3, C7=O8

## CCC(=N)CCc1ccccc1

27
CCC(=N)CCc1ccccc1
C 0.06 0.60 2.20
C -1.31 -0.07 2.26
C -1.79 -0.45 0.88
N -2.68 0.19 0.22
C -1.15 -1.65 0.24
C -0.75 -1.42 -1.22
C 0.35 -0.40 -1.33
C 1.67 -0.77 -1.09
C 2.69 0.18 -1.13
C 2.40 1.51 -1.41
C 1.08 1.88 -1.66
C 0.06 0.93 -1.62
H 0.41 0.84 3.20
H 0.80 -0.04 1.73
H 0.01 1.52 1.62
H -2.04 0.60 2.72
H -1.25 -0.97 2.88
H -3.05 0.96 0.78
H -1.86 -2.48 0.30
H -0.27 -1.95 0.82
H -1.63 -1.09 -1.77
H -0.43 -2.37 -1.65
H 1.91 -1.80 -0.88
H 3.71 -0.12 -0.95
H 3.19 2.24 -1.45
H 0.85 2.91 -1.89
H -0.96 1.22 -1.80

Double bond: C3=N4
Aromatic bonds: C7:C8, C7:C12, C8:C9, C9:C10, C10:C11, C11:C12